# Computed bond dissociation enthalpies of CC(C)COC(=O)C(O)Br (gas phase, 298.15 K, some bonds left out, ±2 kJ/mol)

bond: radicals formed; bond dissociation enthalpy (kJ/mol)
O-H: CC(C)COC(=O)C([O])Br + [H]; 463
C-O: CC(C)C[O] + O=[C]C(O)Br; 432
C-H: [CH2]C(C)COC(=O)C(O)Br + [H]; 429
C-H: CC(C)[CH]OC(=O)C(O)Br + [H]; 416
C-H: C[C](C)COC(=O)C(O)Br + [H]; 409
C-O: CC(C)COC(=O)[CH]Br + [OH]; 389
C-H: CC(C)COC(=O)[C](O)Br + [H]; 384
C-C: C[CH]C + [CH2]OC(=O)C(O)Br; 378
C-C: CC(C)CO[C]=O + O[CH]Br; 375
C-C: [CH3] + C[CH]COC(=O)C(O)Br; 373
C-Br: CC(C)COC(=O)[CH]O + [Br]; 236